# Calculated vibrations (isolated molecules, harmonic)

## CC(=O)OCC(=O)c1cccc(Br)c1, C10H9BrO3

Vibrational wavenumbers, cm⁻¹: 28, 34, 53, 78, 102, 109, 137, 185, 248, 292, 311, 316, 337, 417, 444, 456, 489, 586, 599, 647, 666, 694, 740, 808, 846, 860, 898, 945, 995, 1009, 1013, 1018, 1044, 1072, 1094, 1121, 1140, 1184, 1246, 1278, 1307, 1313, 1338, 1402, 1413, 1444, 1468, 1481, 1488, 1513, 1616, 1639, 1765, 1814, 3067, 3068, 3127, 3144, 3183, 3196, 3211, 3214, 3219
Zero-point energy: 4.648 eV
Entropy at 298.15 K (vibrations below 60 cm^-1 counted as 60): 499.0 J/(mol K)
Rotational constants (GHz): 1.120, 0.207, 0.182

## CC(=O)OCC(=O)c1cccc(C#N)c1, C11H9NO3

Vibrational wavenumbers, cm⁻¹: 29, 35, 61, 84, 103, 105, 128, 169, 190, 302, 310, 331, 379, 415, 418, 453, 487, 523, 562, 597, 614, 653, 688, 697, 787, 821, 859, 887, 916, 961, 1000, 1015, 1016, 1023, 1045, 1071, 1111, 1134, 1186, 1197, 1263, 1287, 1311, 1315, 1347, 1404, 1414, 1453, 1467, 1482, 1488, 1521, 1628, 1651, 1767, 1815, 2283, 3065, 3067, 3124, 3145, 3184, 3199, 3208, 3211, 3219
Zero-point energy: 4.878 eV
Entropy at 298.15 K (vibrations below 60 cm^-1 counted as 60): 498.4 J/(mol K)
Rotational constants (GHz): 1.346, 0.288, 0.251